A relaxed molecule, calculated positions (Å). Atoms in no particular order

atom x y z
H1 2.57 2.55 0.00
H2 1.65 -0.51 0.07
H3 1.54 3.02 -1.35
C4 -1.87 -2.98 1.28
H5 2.54 1.56 -1.47
C6 -1.42 -0.80 -0.19
C7 -1.64 -1.79 0.47
C8 1.93 2.17 -0.79
N9 0.83 1.42 -0.22
H10 -0.38 2.08 -1.74
C11 1.25 0.34 0.64
H12 -1.06 -3.13 2.00
H13 -2.06 0.52 -1.73
H14 2.02 0.71 1.31
C15 -1.27 0.35 -1.01
H16 0.41 -0.02 1.23
H17 -1.94 -3.87 0.66
H18 -2.80 -2.89 1.84
C19 -0.28 1.28 -1.01

Bonds of each atom but hydrogen, with their lengths:
C4: C7 1.46, H12 1.09, H17 1.09, H18 1.09
C6: C7 1.21, C15 1.42
C7: C4 1.46, C6 1.21
C8: H1 1.09, H3 1.09, H5 1.10, N9 1.45
N9: C8 1.45, C11 1.44, C19 1.37
C11: H2 1.10, N9 1.44, H14 1.09, H16 1.09
C15: C6 1.42, H13 1.08, C19 1.36
C19: N9 1.37, H10 1.09, C15 1.36

Double bond: C15=C19
Triple bond: C6#C7

SMILES: CC#C/C=C\N(C)C

Atoms in the order of the SMILES: C4, C7, C6, C15, C19, N9, C11, C8